Calculated bond dissociation enthalpy by substituent (isolated molecules, 298.15 K, ±0.5 kcal/mol):

{"substituent": "dimethylamino", "molecule": "C=Cc1ccccc1N(C)C", "product": "C=Cc1cc[c]cc1N(C)C + [H]", "bond_dissociation_enthalpy_kcal_per_mol": 112.3}
{"substituent": "methylthio", "molecule": "C=Cc1ccccc1SC", "product": "C=Cc1cc[c]cc1SC + [H]", "bond_dissociation_enthalpy_kcal_per_mol": 112.5}
{"substituent": "tert-butyl", "molecule": "C=Cc1ccccc1C(C)(C)C", "product": "C=Cc1cc[c]cc1C(C)(C)C + [H]", "bond_dissociation_enthalpy_kcal_per_mol": 112.5}
{"substituent": "isopropyl", "molecule": "C=Cc1ccccc1C(C)C", "product": "C=Cc1cc[c]cc1C(C)C + [H]", "bond_dissociation_enthalpy_kcal_per_mol": 112.6}
{"substituent": "methoxy", "molecule": "C=Cc1ccccc1OC", "product": "C=Cc1cc[c]cc1OC + [H]", "bond_dissociation_enthalpy_kcal_per_mol": 112.6}
{"substituent": "amino", "molecule": "C=Cc1ccccc1N", "product": "C=Cc1cc[c]cc1N + [H]", "bond_dissociation_enthalpy_kcal_per_mol": 112.6}
{"substituent": "cyclopropyl", "molecule": "C=Cc1ccccc1C1CC1", "product": "C=Cc1cc[c]cc1C1CC1 + [H]", "bond_dissociation_enthalpy_kcal_per_mol": 112.7}
{"substituent": "acetamido", "molecule": "C=Cc1ccccc1NC(C)=O", "product": "C=Cc1cc[c]cc1NC(C)=O + [H]", "bond_dissociation_enthalpy_kcal_per_mol": 112.7}
{"substituent": "aminomethyl", "molecule": "C=Cc1ccccc1CN", "product": "C=Cc1cc[c]cc1CN + [H]", "bond_dissociation_enthalpy_kcal_per_mol": 112.7}
{"substituent": "mercapto", "molecule": "C=Cc1ccccc1S", "product": "C=Cc1cc[c]cc1S + [H]", "bond_dissociation_enthalpy_kcal_per_mol": 112.8}
{"substituent": "phenyl", "molecule": "C=Cc1ccccc1-c1ccccc1", "product": "C=Cc1cc[c]cc1-c1ccccc1 + [H]", "bond_dissociation_enthalpy_kcal_per_mol": 112.9}
{"substituent": "hydroxymethyl", "molecule": "C=Cc1ccccc1CO", "product": "C=Cc1cc[c]cc1CO + [H]", "bond_dissociation_enthalpy_kcal_per_mol": 113.0}
{"substituent": "H", "molecule": "C=Cc1ccccc1 (styrene)", "product": "C=Cc1cc[c]cc1 + [H]", "bond_dissociation_enthalpy_kcal_per_mol": 113.0}
{"substituent": "bromo", "molecule": "C=Cc1ccccc1Br", "product": "C=Cc1cc[c]cc1Br + [H]", "bond_dissociation_enthalpy_kcal_per_mol": 113.1}
{"substituent": "carbamoyl", "molecule": "C=Cc1ccccc1C(N)=O", "product": "C=Cc1cc[c]cc1C(N)=O + [H]", "bond_dissociation_enthalpy_kcal_per_mol": 113.1}
{"substituent": "ethynyl", "molecule": "C#Cc1ccccc1C=C", "product": "C#Cc1c[c]ccc1C=C + [H]", "bond_dissociation_enthalpy_kcal_per_mol": 113.2}
{"substituent": "carboxy", "molecule": "C=Cc1ccccc1C(=O)O", "product": "C=Cc1cc[c]cc1C(=O)O + [H]", "bond_dissociation_enthalpy_kcal_per_mol": 113.3}
{"substituent": "formyl", "molecule": "C=Cc1ccccc1C=O", "product": "C=Cc1cc[c]cc1C=O + [H]", "bond_dissociation_enthalpy_kcal_per_mol": 113.3}
{"substituent": "methylsulfonyl", "molecule": "C=Cc1ccccc1S(C)(=O)=O", "product": "C=Cc1cc[c]cc1S(C)(=O)=O + [H]", "bond_dissociation_enthalpy_kcal_per_mol": 113.5}
{"substituent": "trifluoromethyl", "molecule": "C=Cc1ccccc1C(F)(F)F", "product": "C=Cc1cc[c]cc1C(F)(F)F + [H]", "bond_dissociation_enthalpy_kcal_per_mol": 113.6}